Bond strengths, computed (gas phase, 298.15 K, ±2 kJ/mol):

O=CC=CS:

bond	radicals formed	bond dissociation enthalpy (kJ/mol)
C-C	formyl radical, [CH]=O + [CH]=CS	415
C-S	[CH]=CC=O + sulfanyl radical, [SH]	375
C-H	O=[C]C=CS + hydrogen atom, [H]	380
C-H	O=C[C]=CS + hydrogen atom, [H]	467
C-H	O=CC=[C]S + hydrogen atom, [H]	445
S-H	O=CC=C[S] + hydrogen atom, [H]	354

CS(=O)(=O)c1ccnc(N)n1:

bond	radicals formed	bond dissociation enthalpy (kJ/mol)
C-S	methyl radical, [CH3] + Nc1nccc([S](=O)=O)n1	305
C-S	C[S](=O)=O + Nc1n[c]ccn1	312
C-N	CS(=O)(=O)c1ccn[c]n1 + amino radical, [NH2]	473
C-H	[CH2]S(=O)(=O)c1ccnc(N)n1 + hydrogen atom, [H]	438
C-H	CS(=O)(=O)c1[c]cnc(N)n1 + hydrogen atom, [H]	495
C-H	CS(=O)(=O)c1c[c]nc(N)n1 + hydrogen atom, [H]	448
N-H	CS(=O)(=O)c1ccnc([NH])n1 + hydrogen atom, [H]	440

COCC(F)Br:

bond	radicals formed	bond dissociation enthalpy (kJ/mol)
C-O	methyl radical, [CH3] + [O]CC(F)Br	352
C-O	methoxy radical, C[O] + [CH2]C(F)Br	348
C-C	[CH2]OC + F[CH]Br	368
C-F	COC[CH]Br + fluorine atom, [F]	466
C-Br	COC[CH]F + bromine atom, [Br]	294
C-H	[CH2]OCC(F)Br + hydrogen atom, [H]	405
C-H	CO[CH]C(F)Br + hydrogen atom, [H]	390
C-H	COC[C](F)Br + hydrogen atom, [H]	415

Sc1ccc2ccc(Br)cc2n1:

bond	radicals formed	bond dissociation enthalpy (kJ/mol)
C-S	sulfanyl radical, [SH] + Brc1ccc2cc[c]nc2c1	355
C-Br	Sc1ccc2cc[c]cc2n1 + bromine atom, [Br]	343
S-H	[S]c1ccc2ccc(Br)cc2n1 + hydrogen atom, [H]	366
C-H	Sc1[c]cc2ccc(Br)cc2n1 + hydrogen atom, [H]	476
C-H	Sc1c[c]c2ccc(Br)cc2n1 + hydrogen atom, [H]	472
C-H	Sc1ccc2[c]cc(Br)cc2n1 + hydrogen atom, [H]	473
C-H	Sc1ccc2c[c]c(Br)cc2n1 + hydrogen atom, [H]	479
C-H	Sc1ccc2ccc(Br)[c]c2n1 + hydrogen atom, [H]	486